Binding of pairs of molecules, calculated (isolated molecules, best geometry found, against the relaxed molecules far apart, from a machine-learned potential, ±0.1 kcal/mol)

| pair | energy gained on contact (kcal/mol) | closest contact |
| --- | --- | --- |
| OO with c1ccc2[nH]ccc2c1 | 6.4 | H···C 2.62 Å |
| C#CC[SiH2]C with Cl | 4.7 | C···H 2.31 Å |